## Computed isomers (isolated molecules, 298.15 K)

### C10H10N2O4S (±1.1 kJ/mol)

isomer: ΔH relative to the lowest isomer listed (kJ/mol)
C#C[C@H]1C[C@H]([N+](=O)[O-])[C@@H](OC)c2c1nsc2O: 0.0
C#C[C@H]1C[C@@H]([N+](=O)[O-])[C@H](OC)c2c1nsc2O: 3.1
C#C[C@H]1C[C@H]([N+](=O)[O-])[C@H](OC)c2c1nsc2O: 10.0
C#C[C@H]1C[C@@H]([N+](=O)[O-])[C@@H](OC)c2c1nsc2O: 17.7

### C6H7NO4 (±2 kJ/mol)

N#CCCC(=O)OC(=O)CO: 0.0
CC(=O)O/C=N/C(=O)CC=O: 32.1
CC(=O)OCC(=O)/N=C/C=O: 61.2
COC(=O)CC(=O)/N=C/C=O: 70.0
O=C(O)CC(=O)/N=C/[C@H]1CO1: 110.3
C=C/C(O)=C/C(=O)C[N+](=O)[O-]: 319.9
C#CCNC(=O)CC(=O)OO: 343.9
O=CCC(=O)/C=C/C[N+](=O)[O-]: 354.0
O=CC/C=C/C(=O)C[N+](=O)[O-]: 359.4
C=CCC(=O)C(=O)C[N+](=O)[O-]: 364.2
CC(=O)OCC#CC[N+](=O)[O-]: 413.5
COC(=O)CC#CC[N+](=O)[O-]: 417.2

### C5H7F2NO2Si (±0.9 kJ/mol)

O=C1NC(=O)[C@H](C(F)F)[C@H]1[SiH3]: 0.0
O=C1NC(=O)[C@H](C(F)F)[C@@H]1[SiH3]: 10.5

### C9H9ClOS (±0.9 kJ/mol)

C=CO[C@H](/C=C\Cl)c1cccs1: 0.0
C=CO[C@H](/C=C/Cl)c1cccs1: 2.5

### C18H28FN3OS (±4 kJ/mol)

C[C@H]([C@H]1CCCCNCN1)[C@@]1(F)OCC[C@H]2Cc3sccc3N[C@H]21: 0.0
CC(C)[C@H]1CCCC[C@H]2CC[C@@](F)(C(=O)c3cc(NN)sn3)C[C@@H]21: 41.4

### C11H10N2OS (±3 kJ/mol)

CC(=O)NC(=S)Cc1ccc(C#N)cc1: 0.0
CC(=O)NCC(=S)c1ccc(C#N)cc1: 30.5

### C8H13N (±0.8 kJ/mol)

C#CC/C=C/CN(C)C: 0.0
C#CC/C=C\CN(C)C: 7.3

### C18H24N4O (±1.4 kJ/mol)

C[C@H](c1cnncn1)[C@@]1(Oc2ccccc2)CCCCNCC1: 0.0
C[C@H](c1cnncn1)[C@]1(Oc2ccccc2)CCCCNCC1: 11.5